## Computed enthalpies of isomers (isolated molecules, 298.15 K)

### C5H7BrClF2NS (±0.9 kJ/mol)

isomer: enthalpy above the lowest of these (kJ/mol)
- N[C@]1(C(F)F)CS[C@@H](Cl)[C@H]1Br: 10.1
- N[C@]1(C(F)F)CS[C@H](Cl)[C@H]1Br: 6.9
- N[C@]1(C(F)F)CS[C@H](Cl)[C@@H]1Br: 6.4
- N[C@]1(C(F)F)CS[C@@H](Cl)[C@@H]1Br: 0.0

### C7H12NO3P (±0.9 kJ/mol)

- N#C[C@H]1CCC[C@@H](P(=O)(O)O)C1: 1.3
- N#C[C@H]1CCC[C@H](P(=O)(O)O)C1: 0.0

### C11H17NOSi (±3 kJ/mol)

- C[Si](C)(C)[C@H](Cc1ccccc1)N=O: 260.8
- CN(C[SiH3])C(=O)CCc1ccccc1: 171.1
- C[Si](C)(C)/C=N/COc1ccccc1: 159.6
- Nc1ccc(CO[SiH2]C2CCC2)cc1: 145.8
- CC(=O)Cc1ncccc1[Si](C)(C)C: 57.6
- CC(=O)Nc1ccc([Si](C)(C)C)cc1: 0.0

### C3H6N2O3 (±0.8 kJ/mol)

- O=[N+]([O-])C/N=C\CO: 21.2
- O=[N+]([O-])C/N=C/CO: 0.0

### C9H18O2Si (±0.9 kJ/mol)

- CC[C@H](O)/C=C\C(=O)[Si](C)(C)C: 2.9
- CC[C@H](O)/C=C/C(=O)[Si](C)(C)C: 0.0

### C11H10FNO3 (±1.1 kJ/mol)

- C=C[C@H](O/C=C\[N+](=O)[O-])c1ccc(F)cc1: 14.4
- C=C[C@H](O/C=C/[N+](=O)[O-])c1ccc(F)cc1: 0.0